## Conformers of C[S@](=O)[C@@](N)(O)CC(F)(F)F, calculated (isolated molecules, atoms numbered as in the SMILES, hydrogens last, ±0.4 kJ/mol)

conformer,shape,energy above the lowest (kJ/mol)
1,C1-S2-C4-N5 -51°; S2-C4-N5-H15 83°; S2-C4-O6-H17 35°; S2-C4-C7-C8 -170°; C4-C7-C8-F9 65°; hydrogen bond O6-H···O3 2.00 Å,0.00
2,C1-S2-C4-N5 -48°; S2-C4-N5-H15 -152°; S2-C4-O6-H17 30°; S2-C4-C7-C8 80°; C4-C7-C8-F9 -172°; hydrogen bond O6-H···O3 1.90 Å,2.27
3,C1-S2-C4-N5 54°; S2-C4-N5-H15 51°; S2-C4-O6-H17 -55°; S2-C4-C7-C8 -167°; C4-C7-C8-F9 -168°,8.51
4,C1-S2-C4-N5 -177°; S2-C4-N5-H15 48°; S2-C4-O6-H17 -159°; S2-C4-C7-C8 165°; C4-C7-C8-F9 -74°,8.73
5,C1-S2-C4-N5 33°; S2-C4-N5-H15 57°; S2-C4-O6-H17 -37°; S2-C4-C7-C8 63°; C4-C7-C8-F9 53°; hydrogen bond O6-H···O3 1.89 Å,10.98